Conformers of C#CC/C=C\c1cccc(Br)c1 (calculated, gas phase, atoms numbered as in the SMILES, hydrogens last, ±0.4 kJ/mol)

conformer: shape | energy above the lowest (kJ/mol)
1: C2-C3-C4-C5 103°; C4-C5-C6-C7 -40° | 0.0
2: C2-C3-C4-C5 102°; C4-C5-C6-C7 141° | 0.0